Computed conformers (isolated molecules, atoms numbered as in the SMILES, hydrogens last, ±0.4 kJ/mol)

COC(=O)[C@H](OC(=O)c1nnoc1C#N)[C@H](Cl)OC:

conformer: shape | relative energy (kJ/mol)
- 1: C1-O2-C3-O4 0°; O2-C3-C5-O6 177°; C3-C5-O6-C7 77°; C5-O6-C7-O8 5°; O6-C7-C9-N10 -2° | 0.00
- 2: C1-O2-C3-O4 1°; O2-C3-C5-O6 -3°; C3-C5-O6-C7 80°; C5-O6-C7-O8 1°; O6-C7-C9-N10 0° | 0.51
- 3: C1-O2-C3-O4 1°; O2-C3-C5-O6 -141°; C3-C5-O6-C7 62°; C5-O6-C7-O8 1°; O6-C7-C9-N10 0° | 1.23
- 4: C1-O2-C3-O4 2°; O2-C3-C5-O6 -174°; C3-C5-O6-C7 69°; C5-O6-C7-O8 9°; O6-C7-C9-N10 180° | 4.30

COC(=O)[C@H](OC(=O)c1nnoc1C#N)[C@@H](Cl)OC:

- 1: C1-O2-C3-O4 0°; O2-C3-C5-O6 -2°; C3-C5-O6-C7 79°; C5-O6-C7-O8 1°; O6-C7-C9-N10 180° | 0.00
- 2: C1-O2-C3-O4 1°; O2-C3-C5-O6 176°; C3-C5-O6-C7 76°; C5-O6-C7-O8 6°; O6-C7-C9-N10 -1° | 1.77
- 3: C1-O2-C3-O4 0°; O2-C3-C5-O6 -143°; C3-C5-O6-C7 63°; C5-O6-C7-O8 2°; O6-C7-C9-N10 1° | 2.06
- 4: C1-O2-C3-O4 -2°; O2-C3-C5-O6 -11°; C3-C5-O6-C7 128°; C5-O6-C7-O8 -2°; O6-C7-C9-N10 -175° | 2.30
- 5: C1-O2-C3-O4 2°; O2-C3-C5-O6 -172°; C3-C5-O6-C7 69°; C5-O6-C7-O8 6°; O6-C7-C9-N10 -3° | 4.87

CP(C)[C@H](O)[C@H](O)C[N+](=O)[O-]:

- 1: C1-P2-C4-O5 40°; P2-C4-O5-H19 -81°; P2-C4-C6-O7 68°; C4-C6-O7-H21 175°; C4-C6-C8-N9 -167°; hydrogen bond O5-H···O7 2.26 Å; hydrogen bond O7-H···O10 2.10 Å | 0.00
- 2: C1-P2-C4-O5 32°; P2-C4-O5-H19 180°; P2-C4-C6-O7 -178°; C4-C6-O7-H21 176°; C4-C6-C8-N9 180°; hydrogen bond O7-H···O11 2.06 Å | 1.27
- 3: C1-P2-C4-O5 -61°; P2-C4-O5-H19 156°; P2-C4-C6-O7 -66°; C4-C6-O7-H21 48°; C4-C6-C8-N9 54°; hydrogen bond O5-H···O11 2.11 Å | 1.30
- 4: C1-P2-C4-O5 -163°; P2-C4-O5-H19 38°; P2-C4-C6-O7 -59°; C4-C6-O7-H21 -77°; C4-C6-C8-N9 57°; hydrogen bond O7-H···O11 2.00 Å | 7.00
- 5: C1-P2-C4-O5 32°; P2-C4-O5-H19 168°; P2-C4-C6-O7 -171°; C4-C6-O7-H21 -97°; C4-C6-C8-N9 65°; hydrogen bond O7-H···O10 1.93 Å | 8.25

CP(C)[C@H](O)[C@@H](O)C[N+](=O)[O-]:

- 1: C1-P2-C4-O5 48°; P2-C4-O5-H19 -167°; P2-C4-C6-O7 176°; C4-C6-O7-H21 -169°; C4-C6-C8-N9 177°; hydrogen bond O5-H···O7 2.10 Å; hydrogen bond O7-H···O11 2.14 Å | 0.00
- 2: C1-P2-C4-O5 -60°; P2-C4-O5-H19 -74°; P2-C4-C6-O7 69°; C4-C6-O7-H21 170°; C4-C6-C8-N9 172°; hydrogen bond O7-H···O11 1.99 Å | 1.11
- 3: C1-P2-C4-O5 -160°; P2-C4-O5-H19 -77°; P2-C4-C6-O7 69°; C4-C6-O7-H21 -63°; C4-C6-C8-N9 68°; hydrogen bond O5-H···O7 2.23 Å | 7.83
- 4: C1-P2-C4-O5 -56°; P2-C4-O5-H19 152°; P2-C4-C6-O7 83°; C4-C6-O7-H21 31°; C4-C6-C8-N9 -61°; hydrogen bond O5-H···O11 2.03 Å; hydrogen bond O7-H···O5 2.07 Å | 8.35
- 5: C1-P2-C4-O5 -147°; P2-C4-O5-H19 -160°; P2-C4-C6-O7 169°; C4-C6-O7-H21 77°; C4-C6-C8-N9 -58°; hydrogen bond O5-H···O7 2.14 Å; hydrogen bond O7-H···O10 2.03 Å | 8.84

CC#C/C(=C/O)C1CC1:

- 1: C4-C5-O6-H14 2°; C3-C4-C7-C8 124° | 0.00
- 2: C4-C5-O6-H14 -3°; C3-C4-C7-C8 -54° | 0.02
- 3: C4-C5-O6-H14 -180°; C3-C4-C7-C8 143° | 16.39
- 4: C4-C5-O6-H14 0°; C3-C4-C7-C8 144° | 20.52

CC#C/C(=C\O)C1CC1:

- 1: C4-C5-O6-H14 -1°; C3-C4-C7-C8 -77° | 0.00
- 2: C4-C5-O6-H14 178°; C3-C4-C7-C8 -77° | 19.73